# Reaction energies (computed, gas phase, 298.15 K, from a machine-learned potential, ±0.02 eV)

reaction: type; heat of reaction (eV)
CC#CC=C=CCF + water, O -> CC#CC=C(O)CCF: addition of water to the C=C bond; -1.418
CC#CC=C=CCF + hydrogen chloride, Cl -> CC#CC=C(Cl)CCF: addition of hydrogen chloride to the C=C bond; -1.280
CC#CC=C=CCF + hydrogen, [H][H] -> CC#CC=CCCF: hydrogenation of the C=C bond; -1.880
CC#CC=C=CCF + chlorine, ClCl -> FCC=C=CC#CCCl + hydrogen chloride, Cl: chlorination of a saturated carbon; -1.024